Heats of reaction, calculated (gas phase, 298.15 K, machine-learned potential, ±0.5 kcal/mol)

reaction: type | ΔH (kcal/mol) | Gibbs energy of reaction (kcal/mol)
C=CBr + CC#CC = CC#CC=CBr + C: reverse of the exchange of groups with methane | -6.2 | -5.4
CC#CCCBr = CC#CC=CBr + [H][H]: reverse of the hydrogenation of the C=C bond | 28.6 | 20.1
CC=CC=CBr = CC#CC=CBr + [H][H]: reverse of the hydrogenation of the C#C bond to C=C | 41.2 | 31.4
CC#CC(O)CBr = CC#CC=CBr + O: reverse of the addition of water to the C=C bond | 7.9 | -3.3
ClCC#CC=CBr + Cl = CC#CC=CBr + ClCl: reverse of the chlorination of a saturated carbon | 23.6 | 22.6
CC#CC(Br)CBr = CC#CC=CBr + Br: reverse of the addition of hydrogen bromide to the C=C bond | 13.6 | 3.1
CC#CCC(Br)Br = CC#CC=CBr + Br: reverse of the addition of hydrogen bromide to the C=C bond | 11.8 | 1.1
CC#CCC(Cl)Br = CC#CC=CBr + Cl: reverse of the addition of hydrogen chloride to the C=C bond | 10.2 | -0.4
CC=CBr + CCC = CC(C)C=CBr + C: reverse of the exchange of groups with methane | -3.9 | -1.9
CC(C)C(Br)C(Br)Br = CC(C)C=CBr + BrBr: reverse of the addition of bromine to the C=C bond | 24.2 | 12.2
CC(C)CC(Br)Br = CC(C)C=CBr + Br: reverse of the addition of hydrogen bromide to the C=C bond | 14.7 | 3.7
CC(C)C(O)CBr = CC(C)C=CBr + O: reverse of the addition of water to the C=C bond | 12.6 | 1.1
CC(C)C1CC=CCC1Br = CC(C)C=CBr + C=CC=C: reverse of the Diels-Alder reaction with 1,3-butadiene | 41.4 | 26.2
CC(C)(Cl)C=CBr + Cl = CC(C)C=CBr + ClCl: reverse of the chlorination of a saturated carbon | 31.0 | 30.1
CC(C)C=CCl + Br = CC(C)C=CBr + Cl: reverse of the exchange of bromine for chlorine | -1.3 | -1.2
C=CBr + CC(C)C = CC(C)C=CBr + C: reverse of the exchange of groups with methane | -5.2 | -4.1
CS(=O)CC(Br)Br = CS(=O)C=CBr + Br: reverse of the addition of hydrogen bromide to the C=C bond | 15.1 | 4.4
CS(=O)C1CC=CCC1Br = CS(=O)C=CBr + C=CC=C: reverse of the Diels-Alder reaction with 1,3-butadiene | 44.1 | 29.1
CS(=O)C(Br)CBr = CS(=O)C=CBr + Br: reverse of the addition of hydrogen bromide to the C=C bond | 17.0 | 6.4
CS(=O)CC(O)Br = CS(=O)C=CBr + O: reverse of the addition of water to the C=C bond | 17.8 | 5.8
CS(=O)C(O)CBr = CS(=O)C=CBr + O: reverse of the addition of water to the C=C bond | 16.2 | 4.5
CS(=O)C(Br)C(Br)Br = CS(=O)C=CBr + BrBr: reverse of the addition of bromine to the C=C bond | 23.3 | 11.8
CS(=O)CCBr = CS(=O)C=CBr + [H][H]: reverse of the hydrogenation of the C=C bond | 31.8 | 23.5
CS(=O)C=CCl + Br = CS(=O)C=CBr + Cl: reverse of the exchange of bromine for chlorine | -1.3 | -1.3
CSC=CCl + Br = CSC=CBr + Cl: reverse of the exchange of bromine for chlorine | -1.4 | -1.4
CSC(Cl)CBr = CSC=CBr + Cl: reverse of the addition of hydrogen chloride to the C=C bond | 13.3 | 2.6
CSC(Br)CBr = CSC=CBr + Br: reverse of the addition of hydrogen bromide to the C=C bond | 15.8 | 4.7
CSCC(O)Br = CSC=CBr + O: reverse of the addition of water to the C=C bond | 13.9 | 2.2
CS(=O)C=CBr + O = CSC=CBr + OO: reverse of the oxidation of the sulfur atom with hydrogen peroxide | 49.3 | 47.5
ClCSC=CBr + Cl = CSC=CBr + ClCl: reverse of the chlorination of a saturated carbon | 25.2 | 24.8
CSCC(Br)Br = CSC=CBr + Br: reverse of the addition of hydrogen bromide to the C=C bond | 12.9 | 2.0
CSC(O)CBr = CSC=CBr + O: reverse of the addition of water to the C=C bond | 12.0 | 0.6
FC(Br)CBr = FC=CBr + Br: reverse of the addition of hydrogen bromide to the C=C bond | 19.2 | 8.7
FCC(Br)Br = FC=CBr + Br: reverse of the addition of hydrogen bromide to the C=C bond | 15.2 | 4.6
FC1CC=CCC1Br = FC=CBr + C=CC=C: reverse of the Diels-Alder reaction with 1,3-butadiene | 47.0 | 32.2
FC(Br)C(Br)Br = FC=CBr + BrBr: reverse of the addition of bromine to the C=C bond | 23.8 | 12.6
FCC(Cl)Br = FC=CBr + Cl: reverse of the addition of hydrogen chloride to the C=C bond | 13.6 | 3.0
FC=CCl + Br = FC=CBr + Cl: reverse of the exchange of bromine for chlorine | -1.5 | -1.5
FCCBr = FC=CBr + [H][H]: reverse of the hydrogenation of the C=C bond | 31.9 | 23.3
FC(Cl)CBr = FC=CBr + Cl: reverse of the addition of hydrogen chloride to the C=C bond | 18.3 | 7.7
N#CCC(O)CBr = N#CCC=CBr + O: reverse of the addition of water to the C=C bond | 14.6 | 2.9
C#N + CCC=CBr = N#CCC=CBr + C: reverse of the exchange of groups with methane | -7.5 | -7.0
N#CC(Cl)C=CBr + Cl = N#CCC=CBr + ClCl: reverse of the chlorination of a saturated carbon | 22.5 | 21.9
N#CCCC(Cl)Br = N#CCC=CBr + Cl: reverse of the addition of hydrogen chloride to the C=C bond | 14.4 | 3.5
NC(=O)CC=CBr = N#CCC=CBr + O: reverse of the addition of water to the C≡N bond | 19.3 | 7.9
CC#N + CC=CBr = N#CCC=CBr + C: reverse of the exchange of groups with methane | 1.0 | 2.4
N#CCC1CC=CCC1Br = N#CCC=CBr + C=CC=C: reverse of the Diels-Alder reaction with 1,3-butadiene | 45.3 | 30.1
N#CCC(Br)CBr = N#CCC=CBr + Br: reverse of the addition of hydrogen bromide to the C=C bond | 18.7 | 7.7
NC(=O)CC(Br)Br = NC(=O)C=CBr + Br: reverse of the addition of hydrogen bromide to the C=C bond | 14.3 | 3.0
NC(=O)C(Br)CBr = NC(=O)C=CBr + Br: reverse of the addition of hydrogen bromide to the C=C bond | 15.9 | 4.3
NC(=O)C(O)CBr = NC(=O)C=CBr + O: reverse of the addition of water to the C=C bond | 14.0 | 2.0
C=CBr + CC(N)=O = NC(=O)C=CBr + C: reverse of the exchange of groups with methane | -4.5 | -2.0
CC=CBr + NC=O = NC(=O)C=CBr + C: reverse of the exchange of groups with methane | -7.2 | -5.3
N + O=C(O)C=CBr = NC(=O)C=CBr + O: reverse of the hydrolysis of the C(=O)-N bond | -1.2 | -2.0
NC(=O)C=CCl + Br = NC(=O)C=CBr + Cl: reverse of the exchange of bromine for chlorine | -1.0 | -0.8
NC(=O)CCBr = NC(=O)C=CBr + [H][H]: reverse of the hydrogenation of the C=C bond | 30.7 | 21.4
OB(O)C(Br)CBr = OB(O)C=CBr + Br: reverse of the addition of hydrogen bromide to the C=C bond | 15.5 | 4.9
OB(O)CC(Cl)Br = OB(O)C=CBr + Cl: reverse of the addition of hydrogen chloride to the C=C bond | 11.7 | 1.0
OB(O)C=CCl + Br = OB(O)C=CBr + Cl: reverse of the exchange of bromine for chlorine | -0.9 | -0.8
OB(O)C(O)CBr = OB(O)C=CBr + O: reverse of the addition of water to the C=C bond | 9.9 | -1.1
OB(O)C(Br)C(Br)Br = OB(O)C=CBr + BrBr: reverse of the addition of bromine to the C=C bond | 22.5 | 11.2
OB(O)C(Cl)CBr = OB(O)C=CBr + Cl: reverse of the addition of hydrogen chloride to the C=C bond | 13.3 | 2.7
OB(O)CC(O)Br = OB(O)C=CBr + O: reverse of the addition of water to the C=C bond | 13.8 | 2.4
OB(O)C1CC=CCC1Br = OB(O)C=CBr + C=CC=C: reverse of the Diels-Alder reaction with 1,3-butadiene | 39.3 | 24.3